Conformers (computed, gas phase, atoms numbered as in the SMILES, hydrogens last, from a machine-learned potential, ±0.4 kJ/mol):

**C/C=C\[C@H](F)C=O**

conformer	shape	relative energy (kJ/mol)
1	C2-C3-C4-F5 -153°; C3-C4-C6-O7 -87°	0.0
2	C2-C3-C4-F5 1°; C3-C4-C6-O7 -74°	6.4
3	C2-C3-C4-F5 51°; C3-C4-C6-O7 117°	7.7

**CC[C@H](C=O)/C=C/C(=O)OC**

conformer	shape	relative energy (kJ/mol)
1	C1-C2-C3-C4 -173°; C2-C3-C4-O5 -2°; C2-C3-C6-C7 -129°; C6-C7-C8-O9 0°; C7-C8-O10-C11 -180°	0.0
2	C1-C2-C3-C4 -65°; C2-C3-C4-O5 114°; C2-C3-C6-C7 -122°; C6-C7-C8-O9 -2°; C7-C8-O10-C11 -180°	1.4
3	C1-C2-C3-C4 -65°; C2-C3-C4-O5 128°; C2-C3-C6-C7 10°; C6-C7-C8-O9 -1°; C7-C8-O10-C11 180°	2.6
4	C1-C2-C3-C4 -68°; C2-C3-C4-O5 -14°; C2-C3-C6-C7 -128°; C6-C7-C8-O9 -178°; C7-C8-O10-C11 -180°	2.8
5	C1-C2-C3-C4 67°; C2-C3-C4-O5 -120°; C2-C3-C6-C7 -105°; C6-C7-C8-O9 177°; C7-C8-O10-C11 179°	5.4

**CC[C@H](C=O)/C=C\C(=O)OC**

conformer	shape	relative energy (kJ/mol)
1	C1-C2-C3-C4 -71°; C2-C3-C4-O5 -10°; C2-C3-C6-C7 -151°; C6-C7-C8-O9 -12°; C7-C8-O10-C11 -180°	0.0
2	C1-C2-C3-C4 -170°; C2-C3-C4-O5 -117°; C2-C3-C6-C7 -104°; C6-C7-C8-O9 6°; C7-C8-O10-C11 180°	0.1
3	C1-C2-C3-C4 67°; C2-C3-C4-O5 -123°; C2-C3-C6-C7 -85°; C6-C7-C8-O9 8°; C7-C8-O10-C11 -180°	0.4
4	C1-C2-C3-C4 -63°; C2-C3-C4-O5 -105°; C2-C3-C6-C7 -84°; C6-C7-C8-O9 6°; C7-C8-O10-C11 180°	3.2

**CC[C@H](C=O)/C=C/COC**

conformer	shape	relative energy (kJ/mol)
1	C1-C2-C3-C4 -174°; C2-C3-C4-O5 -5°; C2-C3-C6-C7 -128°; C6-C7-C8-O9 -123°; C7-C8-O9-C10 70°	0.0
2	C1-C2-C3-C4 -173°; C2-C3-C4-O5 -6°; C2-C3-C6-C7 -126°; C6-C7-C8-O9 126°; C7-C8-O9-C10 178°	1.5
3	C1-C2-C3-C4 -67°; C2-C3-C4-O5 -16°; C2-C3-C6-C7 -125°; C6-C7-C8-O9 128°; C7-C8-O9-C10 178°	2.2
4	C1-C2-C3-C4 -64°; C2-C3-C4-O5 117°; C2-C3-C6-C7 -127°; C6-C7-C8-O9 -1°; C7-C8-O9-C10 179°	2.4
5	C1-C2-C3-C4 -169°; C2-C3-C4-O5 -117°; C2-C3-C6-C7 -114°; C6-C7-C8-O9 -126°; C7-C8-O9-C10 -177°	3.0

**CC[C@H](C=O)/C=C/N**

conformer	shape	relative energy (kJ/mol)
1	C1-C2-C3-C4 -173°; C2-C3-C4-O5 -7°; C2-C3-C6-C7 -126°; C6-C7-N8-H18 -16°	0.0
2	C1-C2-C3-C4 -67°; C2-C3-C4-O5 -16°; C2-C3-C6-C7 -127°; C6-C7-N8-H18 -16°	0.6
3	C1-C2-C3-C4 -62°; C2-C3-C4-O5 118°; C2-C3-C6-C7 -128°; C6-C7-N8-H18 20°	3.3
4	C1-C2-C3-C4 -65°; C2-C3-C4-O5 129°; C2-C3-C6-C7 11°; C6-C7-N8-H18 16°	3.5
5	C1-C2-C3-C4 73°; C2-C3-C4-O5 4°; C2-C3-C6-C7 -117°; C6-C7-N8-H18 150°	4.1

**CC[C@H](C=O)/C=C\N**

conformer	shape	relative energy (kJ/mol)
1	C1-C2-C3-C4 -66°; C2-C3-C4-O5 142°; C2-C3-C6-C7 -169°; C6-C7-N8-H18 -164°; hydrogen bond N8-H···O5 2.12 Å	0.0
2	C1-C2-C3-C4 -175°; C2-C3-C4-O5 142°; C2-C3-C6-C7 -168°; C6-C7-N8-H18 -164°; hydrogen bond N8-H···O5 2.13 Å	1.5
3	C1-C2-C3-C4 -65°; C2-C3-C4-O5 -29°; C2-C3-C6-C7 63°; C6-C7-N8-H18 24°; hydrogen bond N8-H···O5 2.07 Å	5.4
4	C1-C2-C3-C4 -175°; C2-C3-C4-O5 -27°; C2-C3-C6-C7 63°; C6-C7-N8-H18 161°; hydrogen bond N8-H···O5 2.09 Å	5.5
5	C1-C2-C3-C4 59°; C2-C3-C4-O5 139°; C2-C3-C6-C7 -164°; C6-C7-N8-H18 -28°; hydrogen bond N8-H···O5 2.11 Å	8.6